Computed geometry and vibrations of C=C[C@H](OC/C=C\C#N)c1ccco1, C11H11NO2 (gas phase, Å, at the energy minimum):

Frequencies (harmonic, cm-1): 35, 53, 70, 84, 98, 124, 155, 172, 228, 251, 328, 347, 362, 412, 465, 473, 565, 608, 636, 681, 722, 746, 757, 798, 829, 885, 898, 911, 920, 949, 957, 976, 995, 1013, 1016, 1034, 1094, 1103, 1130, 1183, 1186, 1236, 1242, 1274, 1294, 1312, 1331, 1344, 1375, 1425, 1430, 1466, 1492, 1543, 1637, 1674, 1699, 2273, 3015, 3028, 3086, 3148, 3181, 3183, 3209, 3242, 3258, 3268, 3289
Zero-point energy: 5.344 eV
Entropy at 298.15 K (vibrations below 60 cm^-1 counted as 60): 484.3 J/(mol K)
Rotational constants (GHz): 1.015, 0.573, 0.467

25
C11H11NO2
C 0.13 -3.76 -0.55
C 0.06 -2.69 0.24
C 0.43 -1.31 -0.21
O 1.51 -0.89 0.63
C 1.98 0.42 0.36
C 1.22 1.46 1.13
C 0.74 2.60 0.63
C 0.85 2.93 -0.76
N 0.93 3.19 -1.88
C -0.72 -0.38 -0.17
C -1.29 0.41 -1.12
C -2.35 1.13 -0.47
C -2.33 0.72 0.83
O -1.35 -0.21 1.03
H 0.48 -3.68 -1.57
H -0.16 -4.74 -0.20
H -0.28 -2.77 1.27
H 0.78 -1.35 -1.25
H 3.02 0.43 0.68
H 1.95 0.63 -0.71
H 1.08 1.25 2.18
H 0.23 3.32 1.26
H -0.99 0.49 -2.15
H -3.02 1.85 -0.90
H -2.93 0.96 1.69